# Calculated geometry and vibrations (isolated molecules, Å, at the energy minimum)

## CC(C)CSCBr, C5H11BrS

Frequencies (harmonic, cm-1): 19, 51, 140, 170, 225, 239, 258, 303, 342, 408, 427, 578, 729, 773, 797, 834, 887, 932, 971, 977, 1099, 1135, 1158, 1204, 1209, 1257, 1285, 1359, 1376, 1405, 1421, 1445, 1461, 1496, 1499, 1510, 1519, 3024, 3028, 3031, 3042, 3095, 3101, 3107, 3109, 3115, 3123, 3184
Zero-point energy: 95.6 kcal/mol
Entropy at 298.15 K (vibrations below 60 cm^-1 counted as 60): 410.3 J/(mol K)
Rotational constants (GHz): 2.449, 0.659, 0.566

18
C5H11BrS
C 1.415 0.434 1.419
C 0.666 0.078 0.139
C 1.467 0.480 -1.090
C -0.704 0.748 0.163
S -1.833 0.286 -1.171
C -2.206 -1.385 -0.707
Br -3.199 -1.571 0.975
H 1.562 1.514 1.487
H 2.396 -0.038 1.438
H 0.864 0.112 2.303
H 0.521 -1.006 0.124
H 0.935 0.238 -2.009
H 1.656 1.556 -1.081
H 2.431 -0.028 -1.107
H -1.220 0.554 1.104
H -0.592 1.830 0.066
H -1.317 -1.991 -0.576
H -2.841 -1.808 -1.478

## CC(C)CSCC1CCC1, C9H18S

Frequencies (harmonic, cm-1): 30, 32, 63, 122, 131, 177, 216, 231, 249, 293, 339, 366, 407, 416, 430, 621, 724, 757, 784, 793, 814, 845, 888, 909, 935, 938, 964, 969, 977, 984, 1043, 1083, 1118, 1134, 1151, 1200, 1203, 1213, 1249, 1255, 1258, 1264, 1271, 1281, 1291, 1307, 1363, 1376, 1386, 1405, 1421, 1467, 1471, 1482, 1490, 1494, 1498, 1509, 1517, 1517, 3022, 3026, 3028, 3036, 3037, 3046, 3053, 3059, 3070, 3084, 3087, 3098, 3103, 3110, 3114, 3119, 3123, 3134
Zero-point energy: 159.4 kcal/mol
Entropy at 298.15 K (vibrations below 60 cm^-1 counted as 60): 456.6 J/(mol K)
Rotational constants (GHz): 1.924, 0.562, 0.511

28
C9H18S
C -3.137 0.135 -0.961
C -2.102 0.480 0.099
C -2.757 1.172 1.290
C -0.994 1.376 -0.448
S -0.052 0.719 -1.846
C 0.622 -0.802 -1.134
C 1.515 -0.583 0.063
C 2.363 -1.777 0.565
C 3.516 -0.784 0.831
C 2.826 0.209 -0.130
H -2.682 -0.362 -1.816
H -3.622 1.045 -1.323
H -3.909 -0.515 -0.549
H -1.646 -0.448 0.458
H -3.524 0.539 1.735
H -3.234 2.102 0.973
H -2.027 1.416 2.063
H -0.303 1.650 0.350
H -1.427 2.304 -0.830
H 1.199 -1.244 -1.949
H -0.190 -1.493 -0.901
H 0.945 -0.165 0.896
H 1.980 -2.359 1.400
H 2.603 -2.451 -0.259
H 4.526 -1.106 0.590
H 3.495 -0.421 1.857
H 3.189 0.097 -1.153
H 2.827 1.265 0.129

## CC(C)CSCCO, C6H14OS

Frequencies (harmonic, cm-1): 23, 45, 106, 125, 185, 221, 228, 254, 318, 340, 411, 424, 454, 493, 684, 774, 831, 850, 884, 936, 951, 978, 978, 1045, 1088, 1106, 1148, 1198, 1206, 1221, 1245, 1276, 1314, 1365, 1377, 1382, 1408, 1424, 1432, 1455, 1480, 1494, 1501, 1511, 1516, 1520, 3007, 3026, 3028, 3029, 3035, 3049, 3083, 3089, 3100, 3106, 3113, 3115, 3122, 3758
Zero-point energy: 122.8 kcal/mol
Entropy at 298.15 K (vibrations below 60 cm^-1 counted as 60): 423.6 J/(mol K)
Rotational constants (GHz): 3.121, 0.765, 0.746

22
C6H14OS
C 1.155 2.081 0.110
C -0.125 1.580 0.768
C -0.034 1.713 2.284
C -0.416 0.127 0.407
S -0.752 -0.048 -1.365
C -1.186 -1.802 -1.427
C 0.027 -2.708 -1.300
O 0.984 -2.453 -2.304
H 2.007 1.480 0.434
H 1.101 2.030 -0.976
H 1.349 3.116 0.392
H -0.963 2.187 0.414
H 0.158 2.746 2.571
H -0.956 1.392 2.768
H 0.783 1.101 2.673
H -1.296 -0.224 0.948
H 0.434 -0.498 0.690
H -1.655 -1.950 -2.399
H -1.921 -2.019 -0.651
H -0.281 -3.747 -1.420
H 0.468 -2.605 -0.303
H 1.120 -1.499 -2.313

## CC(C)CSCCc1ccccc1, C12H18S

Frequencies (harmonic, cm-1): 32, 40, 58, 63, 91, 182, 205, 217, 231, 249, 288, 340, 356, 389, 411, 413, 426, 497, 559, 628, 671, 710, 748, 754, 772, 821, 859, 861, 898, 932, 938, 958, 970, 977, 987, 1004, 1017, 1021, 1050, 1095, 1110, 1141, 1165, 1175, 1198, 1203, 1225, 1237, 1255, 1283, 1313, 1336, 1358, 1363, 1373, 1377, 1403, 1419, 1463, 1467, 1483, 1491, 1495, 1498, 1508, 1518, 1533, 1631, 1653, 3024, 3025, 3026, 3029, 3042, 3055, 3088, 3096, 3101, 3107, 3108, 3112, 3121, 3162, 3176, 3186, 3195, 3207
Zero-point energy: 170.5 kcal/mol
Entropy at 298.15 K (vibrations below 60 cm^-1 counted as 60): 492.5 J/(mol K)
Rotational constants (GHz): 0.908, 0.564, 0.427

31
C12H18S
C 2.548 0.165 -2.151
C 1.396 -0.361 -1.308
C 1.077 -1.812 -1.658
C 0.127 0.470 -1.474
S 0.241 2.224 -1.025
C 0.720 2.195 0.719
C -0.422 1.995 1.717
C -1.091 0.655 1.591
C -2.378 0.541 1.070
C -2.965 -0.708 0.888
C -2.268 -1.862 1.226
C -0.986 -1.760 1.760
C -0.407 -0.510 1.943
H 3.447 -0.429 -1.987
H 2.296 0.108 -3.212
H 2.769 1.204 -1.915
H 1.688 -0.333 -0.254
H 0.771 -1.893 -2.703
H 1.951 -2.447 -1.516
H 0.269 -2.196 -1.036
H -0.150 0.503 -2.531
H -0.698 0.009 -0.935
H 1.499 1.447 0.866
H 1.180 3.169 0.886
H -0.010 2.105 2.724
H -1.158 2.787 1.576
H -2.916 1.437 0.789
H -3.962 -0.779 0.477
H -2.720 -2.833 1.081
H -0.441 -2.653 2.033
H 0.591 -0.438 2.359

## CC(C)CSCCl, C5H11ClS

Frequencies (harmonic, cm-1): 13, 56, 152, 182, 225, 246, 270, 317, 350, 412, 426, 684, 733, 778, 810, 845, 900, 935, 970, 978, 1107, 1140, 1180, 1204, 1248, 1262, 1290, 1363, 1377, 1406, 1422, 1458, 1462, 1495, 1499, 1510, 1518, 3025, 3028, 3032, 3045, 3098, 3100, 3101, 3107, 3115, 3124, 3169
Zero-point energy: 96.0 kcal/mol
Entropy at 298.15 K (vibrations below 60 cm^-1 counted as 60): 400.2 J/(mol K)
Rotational constants (GHz): 2.599, 0.982, 0.824

18
C5H11ClS
C -1.379 -0.906 -0.717
C -0.004 -0.264 -0.603
C 0.948 -0.837 -1.648
C 0.611 -0.462 0.779
S -0.316 0.206 2.179
C -0.276 1.945 1.796
Cl 1.368 2.660 1.763
H -1.796 -0.746 -1.711
H -1.305 -1.983 -0.555
H -2.073 -0.503 0.018
H -0.097 0.810 -0.788
H 1.935 -0.377 -1.583
H 0.562 -0.674 -2.654
H 1.065 -1.912 -1.504
H 1.615 -0.040 0.817
H 0.693 -1.529 1.001
H -0.719 2.159 0.830
H -0.833 2.453 2.578

## CC(C)CSCN(C)C, C7H17NS

Frequencies (harmonic, cm-1): 42, 55, 69, 139, 171, 222, 233, 235, 256, 281, 300, 342, 398, 401, 426, 433, 491, 676, 750, 817, 841, 859, 926, 931, 970, 976, 1072, 1076, 1103, 1119, 1141, 1172, 1186, 1204, 1252, 1268, 1301, 1330, 1355, 1361, 1377, 1404, 1419, 1438, 1452, 1464, 1475, 1487, 1495, 1498, 1500, 1509, 1513, 1518, 1527, 2968, 2977, 3021, 3026, 3029, 3042, 3057, 3072, 3079, 3095, 3098, 3104, 3111, 3118, 3123, 3123, 3125
Zero-point energy: 147.9 kcal/mol
Entropy at 298.15 K (vibrations below 60 cm^-1 counted as 60): 449.9 J/(mol K)
Rotational constants (GHz): 2.687, 0.661, 0.587

26
C7H17NS
C -1.069 2.923 -0.494
C -0.632 1.885 0.534
C -0.230 2.553 1.841
C 0.510 1.050 -0.040
S 0.983 -0.386 0.960
C -0.343 -1.579 0.489
N -0.021 -2.562 -0.507
C 1.019 -3.474 -0.068
C 0.301 -1.986 -1.798
H -1.889 3.529 -0.112
H -0.241 3.594 -0.733
H -1.397 2.452 -1.421
H -1.476 1.217 0.731
H -1.066 3.106 2.268
H 0.585 3.259 1.668
H 0.107 1.818 2.570
H 0.268 0.708 -1.046
H 1.411 1.663 -0.118
H -0.615 -2.092 1.409
H -1.194 -0.986 0.154
H 1.987 -2.973 0.059
H 1.133 -4.268 -0.805
H 0.732 -3.924 0.882
H 1.229 -1.398 -1.775
H -0.514 -1.341 -2.125
H 0.419 -2.787 -2.525